**Calculated proton affinities of O=C(O)c1c[nH]c(O)n1 (isolated molecules, 298.15 K, ±2 kJ/mol)**

| ion formed | atom | proton affinity (kJ/mol) |
| --- | --- | --- |
| O=C(O)c1c[nH]c(O)[nH+]1 | N | 907 |
| OC(=[OH+])c1c[nH]c(O)n1 | O | 872 |
| O=C([OH2+])c1c[nH]c(O)n1 | O | 784 |
| O=C(O)c1c[nH]c([OH2+])n1 | O | 660 |